## Computed electron affinities of radicals (isolated molecules, 298.15 K, ±0.5 kcal/mol)

| radical | anion | electron affinity (kcal/mol) |
| --- | --- | --- |
| NC(=O)[CH]CCCC=O | NC(=O)[CH-]CCCC=O | 40.8 |
| NC(=O)[CH]CCCS | NC(=O)[CH-]CCCS | 43.0 |
| NC(=O)CCC[CH]C=O | NC(=O)CCC[CH-]C=O | 58.4 |
| NC(=O)CCCC[S] | NC(=O)CCCC[S-] | 61.1 |
| [NH]C(=O)CCCCC=O | [NH-]C(=O)CCCCC=O | 71.7 |
| [NH]C(=O)CCCCS | [NH-]C(=O)CCCCS | 74.5 |